Reaction enthalpies from bond strengths, computed (isolated molecules, 298.15 K, bond dissociation enthalpies in kcal/mol, machine-learned potential, ±0.5 kcal/mol)

C#Cc1c[nH]c(C)n1 + Br → CBr + C#Cc1c[nH]cn1
Broken: C-C in C#Cc1c[nH]c(C)n1 110.4, Br-H in Br 87.2
Formed: C-Br in CBr 70.2, C-H in C#Cc1c[nH]cn1 117.0
ΔH = 197.6 - 187.2 = 10.4 kcal/mol